Calculated conformers (isolated molecules, atoms numbered as in the SMILES, hydrogens last, ±0.1 kcal/mol)

NC[C@@]1(NN)CO[C@@H]2CCCC[C@@H]2C1:

conformer  shape                                                                     ΔE (kcal/mol)
1          H15-N1-C2-C3 74°; N1-C2-C3-N4 52°; C2-C3-N4-N5 51°; C3-N4-N5-H20 -91°     0.00
2          H15-N1-C2-C3 56°; N1-C2-C3-N4 -58°; C2-C3-N4-N5 -70°; C3-N4-N5-H20 152°   0.27
3          H15-N1-C2-C3 -80°; N1-C2-C3-N4 -52°; C2-C3-N4-N5 -71°; C3-N4-N5-H20 -31°  0.86
4          H15-N1-C2-C3 175°; N1-C2-C3-N4 -60°; C2-C3-N4-N5 -65°; C3-N4-N5-H20 157°  1.30
5          H15-N1-C2-C3 162°; N1-C2-C3-N4 51°; C2-C3-N4-N5 171°; C3-N4-N5-H20 20°    1.34

NC[C@@]1(NN)CO[C@@H]2CCCC[C@H]2C1:

conformer  shape                                                                                                                                                                                                    ΔE (kcal/mol)
1          H15-N1-C2-C3 173°; N1-C2-C3-N4 -60°; C2-C3-N4-N5 -74°; C3-N4-N5-H20 -90°; C2 on C3 equatorial; N4 on C3 axial; C9 on C8 equatorial; C12 on C13 equatorial; O7 on C8 equatorial; C14 on C13 equatorial    0.00
2          H15-N1-C2-C3 -179°; N1-C2-C3-N4 -80°; C2-C3-N4-N5 67°; C3-N4-N5-H20 86°; C2 on C3 equatorial; N4 on C3 axial; C9 on C8 equatorial; C12 on C13 equatorial; O7 on C8 equatorial; C14 on C13 equatorial     1.42
3          H15-N1-C2-C3 71°; N1-C2-C3-N4 74°; C2-C3-N4-N5 -77°; C3-N4-N5-H20 154°; C2 on C3 equatorial; N4 on C3 axial; C9 on C8 equatorial; C12 on C13 equatorial; O7 on C8 equatorial; C14 on C13 equatorial      1.88
4          H15-N1-C2-C3 160°; N1-C2-C3-N4 179°; C2-C3-N4-N5 -79°; C3-N4-N5-H20 84°; C2 on C3 equatorial; N4 on C3 axial; C9 on C8 equatorial; C12 on C13 equatorial; O7 on C8 equatorial; C14 on C13 equatorial     2.46
5          H15-N1-C2-C3 -159°; N1-C2-C3-N4 -176°; C2-C3-N4-N5 -76°; C3-N4-N5-H20 -34°; C2 on C3 equatorial; N4 on C3 axial; C9 on C8 equatorial; C12 on C13 equatorial; O7 on C8 equatorial; C14 on C13 equatorial  2.59

NC[C@@]1(NN)CO[C@H]2CCCC[C@H]2C1:

conformer  shape                                                                                                                                                                                       ΔE (kcal/mol)
1          H15-N1-C2-C3 -56°; N1-C2-C3-N4 61°; C2-C3-N4-N5 71°; C3-N4-N5-H20 89°; C2 on C3 equatorial; N4 on C3 axial; C9 on C8 axial; C12 on C13 equatorial; O7 on C8 equatorial; C14 on C13 axial    0.00
2          H15-N1-C2-C3 -86°; N1-C2-C3-N4 175°; C2-C3-N4-N5 67°; C3-N4-N5-H20 91°; C2 on C3 equatorial; N4 on C3 axial; C9 on C8 axial; C12 on C13 equatorial; O7 on C8 equatorial; C14 on C13 axial   0.90
3          H15-N1-C2-C3 47°; N1-C2-C3-N4 -78°; C2-C3-N4-N5 67°; C3-N4-N5-H20 91°; C2 on C3 equatorial; N4 on C3 axial; C9 on C8 axial; C12 on C13 equatorial; O7 on C8 equatorial; C14 on C13 axial    1.67
4          H15-N1-C2-C3 -80°; N1-C2-C3-N4 -63°; C2-C3-N4-N5 85°; C3-N4-N5-H20 -66°; C2 on C3 equatorial; N4 on C3 axial; C9 on C8 axial; C12 on C13 equatorial; O7 on C8 equatorial; C14 on C13 axial  3.14
5          H15-N1-C2-C3 57°; N1-C2-C3-N4 178°; C2-C3-N4-N5 -58°; C3-N4-N5-H20 92°; C2 on C3 equatorial; N4 on C3 axial; C9 on C8 axial; C12 on C13 equatorial; O7 on C8 equatorial; C14 on C13 axial   3.97

CC(=O)N/C(=C/c1nn[nH]n1)c1cnc(C)c2c1C[C@@H](C(=O)O)O2:

conformer  shape                                                                                         ΔE (kcal/mol)
1          C1-C2-N4-C5 178°; C2-N4-C5-C6 0°; C5-C6-C7-N8 -12°; N4-C5-C12-C13 67°; C19-C20-C21-O22 99°    0.00
2          C1-C2-N4-C5 -179°; C2-N4-C5-C6 3°; C5-C6-C7-N8 -3°; N4-C5-C12-C13 62°; C19-C20-C21-O22 99°    0.03
3          C1-C2-N4-C5 177°; C2-N4-C5-C6 2°; C5-C6-C7-N8 -10°; N4-C5-C12-C13 68°; C19-C20-C21-O22 -55°   0.50
4          C1-C2-N4-C5 -178°; C2-N4-C5-C6 0°; C5-C6-C7-N8 -13°; N4-C5-C12-C13 68°; C19-C20-C21-O22 15°   1.08
5          C1-C2-N4-C5 -175°; C2-N4-C5-C6 -2°; C5-C6-C7-N8 170°; N4-C5-C12-C13 76°; C19-C20-C21-O22 12°  1.47

CC(=O)O/C=C/OCN(C)C:

conformer  shape                                                                                       ΔE (kcal/mol)
1          C1-C2-O4-C5 180°; C2-O4-C5-C6 179°; C5-C6-O7-C8 0°; C6-O7-C8-N9 180°; O7-C8-N9-C10 65°      0.00
2          C1-C2-O4-C5 179°; C2-O4-C5-C6 176°; C5-C6-O7-C8 144°; C6-O7-C8-N9 172°; O7-C8-N9-C10 -64°   1.74
3          C1-C2-O4-C5 -177°; C2-O4-C5-C6 -179°; C5-C6-O7-C8 161°; C6-O7-C8-N9 -87°; O7-C8-N9-C10 69°  1.76
4          C1-C2-O4-C5 180°; C2-O4-C5-C6 170°; C5-C6-O7-C8 -4°; C6-O7-C8-N9 100°; O7-C8-N9-C10 60°     2.35
5          C1-C2-O4-C5 180°; C2-O4-C5-C6 178°; C5-C6-O7-C8 158°; C6-O7-C8-N9 66°; O7-C8-N9-C10 67°     2.36

CC(=O)O/C=C\OCN(C)C:

conformer  shape                                                                                        ΔE (kcal/mol)
1          C1-C2-O4-C5 -180°; C2-O4-C5-C6 -179°; C5-C6-O7-C8 -167°; C6-O7-C8-N9 93°; O7-C8-N9-C10 -66°  0.00
2          C1-C2-O4-C5 179°; C2-O4-C5-C6 177°; C5-C6-O7-C8 -169°; C6-O7-C8-N9 -175°; O7-C8-N9-C10 -64°  0.23
3          C1-C2-O4-C5 177°; C2-O4-C5-C6 173°; C5-C6-O7-C8 179°; C6-O7-C8-N9 173°; O7-C8-N9-C10 -64°    0.35
4          C1-C2-O4-C5 180°; C2-O4-C5-C6 -180°; C5-C6-O7-C8 1°; C6-O7-C8-N9 179°; O7-C8-N9-C10 -65°     0.65
5          C1-C2-O4-C5 180°; C2-O4-C5-C6 -177°; C5-C6-O7-C8 168°; C6-O7-C8-N9 65°; O7-C8-N9-C10 67°     0.78